## Electron affinities of radicals, calculated (isolated molecules, 298.15 K, from a machine-learned potential, ±0.03 eV)

radical	anion	electron affinity (eV)
FC(F)(F)c1cc2cccc([S])c2[nH]1	FC(F)(F)c1cc2cccc([S-])c2[nH]1	2.727
FC(F)(F)C1=Cc2cccc(S)c2[N]1	FC(F)(F)c1cc2cccc(S)c2[n-]1	3.186